A distorted molecule, calculated positions (Å) and forces (eV/Å, ±0.009). Atoms in the order of the SMILES, hydrogens last

# C[Si](C)(C)[C@@H](Br)CC1CC1

Energy above the relaxed shape: 0.30 eV

27
positions, forces
C 2.19 0.53 -1.75 -0.14 0.20 0.31
Si 0.94 1.33 -0.61 -0.48 -0.42 -1.30
C 0.36 2.99 -1.30 0.44 -1.10 0.67
C 1.60 1.51 1.07 1.26 1.19 1.63
C -0.56 0.18 -0.48 0.07 -0.33 0.71
Br -1.34 -0.01 -2.26 -0.06 -0.07 0.01
C -0.27 -1.21 0.15 0.31 0.18 -1.32
C -1.49 -2.01 0.39 -1.49 -0.90 0.77
C -2.37 -1.72 1.59 1.44 -0.78 0.41
C -1.55 -3.05 1.55 -0.04 2.21 -1.39
H 3.06 1.18 -1.83 0.12 -0.01 -0.13
H 2.52 -0.43 -1.35 0.07 -0.09 0.09
H 1.79 0.34 -2.74 -0.03 0.10 -0.08
H -0.06 2.88 -2.27 -0.34 -0.16 -0.88
H 1.22 3.62 -1.37 0.47 0.68 0.01
H -0.38 3.40 -0.65 -0.39 0.48 0.44
H 2.45 2.27 1.10 -0.90 -0.81 -0.13
H 0.86 1.89 1.79 0.18 -0.17 -0.36
H 2.02 0.60 1.52 -0.16 0.09 -0.29
H -1.33 0.65 0.13 -0.03 0.03 -0.21
H 0.24 -1.06 1.08 0.36 0.30 0.78
H 0.44 -1.76 -0.48 -0.29 0.19 0.15
H -2.07 -2.24 -0.50 0.18 -0.21 -0.01
H -3.44 -1.84 1.54 0.15 0.28 -0.09
H -1.95 -0.99 2.29 -0.51 -0.11 -0.16
H -2.09 -3.94 1.37 -0.21 -0.57 0.00
H -0.63 -3.09 2.10 0.00 -0.16 0.39